**Geometry and vibrations of C=C/C=C\N(C)CCC(C)=O, C9H15NO, calculated (isolated molecules, Å, at the energy minimum)**

Harmonic vibrations (cm^-1): 38, 47, 70, 85, 126, 132, 163, 167, 189, 222, 303, 356, 382, 419, 454, 469, 489, 607, 671, 736, 762, 787, 794, 874, 887, 932, 954, 958, 996, 1018, 1033, 1086, 1092, 1152, 1166, 1196, 1210, 1254, 1288, 1332, 1335, 1385, 1400, 1406, 1419, 1420, 1453, 1460, 1474, 1486, 1495, 1501, 1516, 1531, 1639, 1688, 1774, 2996, 3026, 3043, 3044, 3086, 3096, 3114, 3115, 3142, 3146, 3153, 3164, 3174, 3200, 3243
Zero-point energy: 592 kJ/mol
Entropy at 298.15 K (vibrations below 60 cm^-1 counted as 60): 475.5 J/(mol K)
Rotational constants (GHz): 1.448, 0.691, 0.526

26
C=C/C=C\N(C)CCC(C)=O
C 1.6409 -1.3070 3.1927
C 1.2927 -0.6199 2.0927
H 1.7780 0.7809 -2.7351
H -3.6179 -1.1328 -0.0468
H 0.2285 1.6233 -2.6224
C -0.1543 1.2793 -0.0161
H 2.8153 -1.4530 0.8464
N 0.8517 0.6864 -0.8733
H -0.9388 -0.6505 0.5790
H 1.6878 2.3407 -1.9039
H -3.7498 -1.0586 -1.8268
C 1.9885 -0.7533 0.8276
O -2.0988 0.8515 -1.9597
H -0.5423 2.1598 -0.5241
C 1.7963 -0.1803 -0.3886
H 2.4969 -0.4771 -1.1593
H -1.9683 0.6951 1.0141
H 0.2869 1.6120 0.9257
H -2.4614 -1.9999 -1.0407
C -2.1504 0.1015 -1.0090
H 1.1035 -1.1857 4.1211
C -3.0653 -1.0931 -0.9854
C -1.3041 0.3167 0.2298
H 0.4569 0.0592 2.1774
C 1.1549 1.4036 -2.0972
H 2.4728 -1.9988 3.1818